# Bond lengths and angles, computed (isolated molecules, atoms numbered as in the SMILES, hydrogens last)

## C#CCc1nccc(C2CCC2)n1

{"bond": "C1#C2", "length_angstrom": 1.205}
{"bond": "C2-C3", "length_angstrom": 1.463}
{"bond": "C3-C4", "length_angstrom": 1.509}
{"bond": "C4:N5", "length_angstrom": 1.335}
{"bond": "N5:C6", "length_angstrom": 1.334}
{"bond": "C6:C7", "length_angstrom": 1.385}
{"bond": "C7:C8", "length_angstrom": 1.391}
{"bond": "C8-C9", "length_angstrom": 1.492}
{"bond": "C9-C10", "length_angstrom": 1.550}
{"bond": "C10-C11", "length_angstrom": 1.543}
{"bond": "C11-C12", "length_angstrom": 1.543}
{"bond": "C8:N13", "length_angstrom": 1.339}
{"bond": "N13:C4", "length_angstrom": 1.332}
{"bond": "C12-C9", "length_angstrom": 1.551}

{"angle": "C1-C2-C3", "value_degrees": 179.0}
{"angle": "C2-C3-C4", "value_degrees": 110.9}
{"angle": "C3-C4-N5", "value_degrees": 116.7}
{"angle": "C3-C4-N13", "value_degrees": 116.6}
{"angle": "N5-C4-N13", "value_degrees": 126.7}
{"angle": "C4-N5-C6", "value_degrees": 115.6}
{"angle": "N5-C6-C7", "value_degrees": 122.5}
{"angle": "C6-C7-C8", "value_degrees": 117.3}
{"angle": "C7-C8-C9", "value_degrees": 122.4}
{"angle": "C7-C8-N13", "value_degrees": 120.6}
{"angle": "C9-C8-N13", "value_degrees": 117.0}
{"angle": "C8-C9-C10", "value_degrees": 118.3}
{"angle": "C8-C9-C12", "value_degrees": 118.1}
{"angle": "C10-C9-C12", "value_degrees": 87.5}

## C=C/C=C(\OC)C(=O)Br

{"bond": "C1=C2", "length_angstrom": 1.340}
{"bond": "C2-C3", "length_angstrom": 1.446}
{"bond": "C3=C4", "length_angstrom": 1.347}
{"bond": "C4-O5", "length_angstrom": 1.360}
{"bond": "O5-C6", "length_angstrom": 1.429}
{"bond": "C4-C7", "length_angstrom": 1.481}
{"bond": "C7=O8", "length_angstrom": 1.187}
{"bond": "C7-Br9", "length_angstrom": 1.965}

{"angle": "C1-C2-C3", "value_degrees": 122.0}
{"angle": "C2-C3-C4", "value_degrees": 123.2}
{"angle": "C3-C4-O5", "value_degrees": 120.9}
{"angle": "C3-C4-C7", "value_degrees": 124.2}
{"angle": "O5-C4-C7", "value_degrees": 114.7}
{"angle": "C4-O5-C6", "value_degrees": 114.7}
{"angle": "C4-C7-O8", "value_degrees": 125.1}
{"angle": "C4-C7-Br9", "value_degrees": 116.0}
{"angle": "O8-C7-Br9", "value_degrees": 118.9}

## CS/C=N/C(=O)Cc1ccc(Cl)cc1

{"bond": "C1-S2", "length_angstrom": 1.797}
{"bond": "S2-C3", "length_angstrom": 1.719}
{"bond": "C3=N4", "length_angstrom": 1.279}
{"bond": "N4-C5", "length_angstrom": 1.419}
{"bond": "C5=O6", "length_angstrom": 1.209}
{"bond": "C5-C7", "length_angstrom": 1.512}
{"bond": "C7-C8", "length_angstrom": 1.507}
{"bond": "C8:C9", "length_angstrom": 1.394}
{"bond": "C9:C10", "length_angstrom": 1.390}
{"bond": "C10:C11", "length_angstrom": 1.388}
{"bond": "C11-Cl12", "length_angstrom": 1.732}
{"bond": "C11:C13", "length_angstrom": 1.388}
{"bond": "C13:C14", "length_angstrom": 1.390}
{"bond": "C14:C8", "length_angstrom": 1.393}

{"angle": "C1-S2-C3", "value_degrees": 100.3}
{"angle": "S2-C3-N4", "value_degrees": 123.7}
{"angle": "C3-N4-C5", "value_degrees": 114.6}
{"angle": "N4-C5-O6", "value_degrees": 124.1}
{"angle": "N4-C5-C7", "value_degrees": 112.5}
{"angle": "O6-C5-C7", "value_degrees": 123.4}
{"angle": "C5-C7-C8", "value_degrees": 110.7}
{"angle": "C7-C8-C9", "value_degrees": 120.0}
{"angle": "C7-C8-C14", "value_degrees": 121.2}
{"angle": "C9-C8-C14", "value_degrees": 118.8}
{"angle": "C8-C9-C10", "value_degrees": 121.0}
{"angle": "C9-C10-C11", "value_degrees": 119.1}
{"angle": "C10-C11-Cl12", "value_degrees": 119.5}
{"angle": "C10-C11-C13", "value_degrees": 121.1}

## CS/C=N\C(=O)Cc1ccc(Cl)cc1

{"bond": "C1-S2", "length_angstrom": 1.805}
{"bond": "S2-C3", "length_angstrom": 1.748}
{"bond": "C3=N4", "length_angstrom": 1.270}
{"bond": "N4-C5", "length_angstrom": 1.407}
{"bond": "C5=O6", "length_angstrom": 1.207}
{"bond": "C5-C7", "length_angstrom": 1.517}
{"bond": "C7-C8", "length_angstrom": 1.507}
{"bond": "C8:C9", "length_angstrom": 1.394}
{"bond": "C9:C10", "length_angstrom": 1.390}
{"bond": "C10:C11", "length_angstrom": 1.388}
{"bond": "C11-Cl12", "length_angstrom": 1.732}
{"bond": "C11:C13", "length_angstrom": 1.388}
{"bond": "C13:C14", "length_angstrom": 1.389}
{"bond": "C14:C8", "length_angstrom": 1.394}

{"angle": "C1-S2-C3", "value_degrees": 98.7}
{"angle": "S2-C3-N4", "value_degrees": 126.6}
{"angle": "C3-N4-C5", "value_degrees": 120.5}
{"angle": "N4-C5-O6", "value_degrees": 123.0}
{"angle": "N4-C5-C7", "value_degrees": 113.2}
{"angle": "O6-C5-C7", "value_degrees": 123.8}
{"angle": "C5-C7-C8", "value_degrees": 109.5}
{"angle": "C7-C8-C9", "value_degrees": 121.0}
{"angle": "C7-C8-C14", "value_degrees": 120.1}
{"angle": "C9-C8-C14", "value_degrees": 118.8}
{"angle": "C8-C9-C10", "value_degrees": 120.9}
{"angle": "C9-C10-C11", "value_degrees": 119.1}
{"angle": "C10-C11-Cl12", "value_degrees": 119.4}
{"angle": "C10-C11-C13", "value_degrees": 121.1}

## C=C/C=C(/C(=C)C)C(=O)C(=O)O

{"bond": "C1=C2", "length_angstrom": 1.340}
{"bond": "C2-C3", "length_angstrom": 1.449}
{"bond": "C3=C4", "length_angstrom": 1.351}
{"bond": "C4-C5", "length_angstrom": 1.468}
{"bond": "C5=C6", "length_angstrom": 1.341}
{"bond": "C5-C7", "length_angstrom": 1.500}
{"bond": "C4-C8", "length_angstrom": 1.486}
{"bond": "C8=O9", "length_angstrom": 1.214}
{"bond": "C8-C10", "length_angstrom": 1.544}
{"bond": "C10=O11", "length_angstrom": 1.196}
{"bond": "C10-O12", "length_angstrom": 1.334}

{"angle": "C1-C2-C3", "value_degrees": 122.0}
{"angle": "C2-C3-C4", "value_degrees": 126.2}
{"angle": "C3-C4-C5", "value_degrees": 123.7}
{"angle": "C3-C4-C8", "value_degrees": 119.4}
{"angle": "C5-C4-C8", "value_degrees": 116.9}
{"angle": "C4-C5-C6", "value_degrees": 120.5}
{"angle": "C4-C5-C7", "value_degrees": 118.2}
{"angle": "C6-C5-C7", "value_degrees": 121.3}
{"angle": "C4-C8-O9", "value_degrees": 125.2}
{"angle": "C4-C8-C10", "value_degrees": 117.3}
{"angle": "O9-C8-C10", "value_degrees": 117.4}
{"angle": "C8-C10-O11", "value_degrees": 123.6}
{"angle": "C8-C10-O12", "value_degrees": 112.2}
{"angle": "O11-C10-O12", "value_degrees": 124.2}